## Vibrations of COC/C=C\SC, C5H10OS (computed, gas phase, harmonic)

Frequencies (harmonic, cm-1): 30, 43, 110, 158, 174, 194, 248, 316, 396, 504, 582, 710, 737, 772, 948, 958, 978, 992, 1005, 1072, 1148, 1186, 1212, 1239, 1323, 1348, 1364, 1409, 1477, 1478, 1492, 1494, 1498, 1518, 1658, 3000, 3003, 3049, 3060, 3087, 3140, 3141, 3150, 3153, 3174
Zero-point energy: 3.889 eV
Entropy at 298.15 K (vibrations below 60 cm^-1 counted as 60): 398.1 J/(mol K)
Rotational constants (GHz): 4.683, 0.989, 0.936